**Effects of one substituent, calculated (isolated molecules, 298.15 K, ±0.5 kcal/mol)**

**Bond dissociation enthalpy**

| substituent | molecule | product | bond dissociation enthalpy (kcal/mol) |
| --- | --- | --- | --- |
| hydroxy | O=C(NC(O)Cc1ccccc1)c1ccccc1 | O=[C]NC(O)Cc1ccccc1 + [c]1ccccc1 | 103.0 |
| fluoro | O=C(NC(F)Cc1ccccc1)c1ccccc1 | O=[C]NC(F)Cc1ccccc1 + [c]1ccccc1 | 102.3 |
| amino | NC(Cc1ccccc1)NC(=O)c1ccccc1 | NC(Cc1ccccc1)N[C]=O + [c]1ccccc1 | 101.3 |
| mercapto | O=C(NC(S)Cc1ccccc1)c1ccccc1 | O=[C]NC(S)Cc1ccccc1 + [c]1ccccc1 | 102.3 |
| chloro | O=C(NC(Cl)Cc1ccccc1)c1ccccc1 | O=[C]NC(Cl)Cc1ccccc1 + [c]1ccccc1 | 102.8 |
| H | O=C(NCCc1ccccc1)c1ccccc1 | O=[C]NCCc1ccccc1 + [c]1ccccc1 | 101.8 |
| bromo | O=C(NC(Br)Cc1ccccc1)c1ccccc1 | O=[C]NC(Br)Cc1ccccc1 + [c]1ccccc1 | 103.1 |
| methyl | CC(Cc1ccccc1)NC(=O)c1ccccc1 | CC(Cc1ccccc1)N[C]=O + [c]1ccccc1 | 101.7 |

| substituent | molecule | product | bond dissociation enthalpy (kcal/mol) |
| --- | --- | --- | --- |
| phenyl | [SiH3]CCc1ccccc1 | [SiH3][CH]Cc1ccccc1 + [H] | 97.3 |
| cyclobutyl | [SiH3]CCC1CCC1 | [SiH3][CH]CC1CCC1 + [H] | 97.6 |
| carbamoyl | NC(=O)CC[SiH3] | NC(=O)C[CH][SiH3] + [H] | 96.7 |
| H | CC[SiH3] | C[CH][SiH3] + [H] | 97.1 |
| acetyl | CC(=O)CC[SiH3] | CC(=O)C[CH][SiH3] + [H] | 97.9 |
| ethynyl | C#CCC[SiH3] | C#CC[CH][SiH3] + [H] | 97.7 |
| methoxycarbonyl | COC(=O)CC[SiH3] | COC(=O)C[CH][SiH3] + [H] | 97.0 |
| aminomethyl | NCCC[SiH3] | NCC[CH][SiH3] + [H] | 96.1 |

**Deprotonation enthalpy**

| substituent | molecule | product | deprotonation enthalpy (kcal/mol) |
| --- | --- | --- | --- |
| acetyl | CC(=O)CC(C)C=O | CC(=O)C[C-](C)C=O | 353.8 |
| nitro | CC(C=O)C[N+](=O)[O-] | C[C-](C=O)C[N+](=O)[O-] | 346.2 |
| fluoromethyl | CC(C=O)CCF | C[C-](C=O)CCF | 358.5 |
| carbamoyl | CC(C=O)CC(N)=O | C[C-](C=O)CC(N)=O | 347.5 |
| hydroxymethyl | CC(C=O)CCO | C[C-](C=O)CCO | 351.8 |
| H | CC(C)C=O | C[C-](C)C=O | 365.6 |
| 4-cyanophenyl | CC(C=O)Cc1ccc(C#N)cc1 | C[C-](C=O)Cc1ccc(C#N)cc1 | 349.7 |
| methylthio | CSCC(C)C=O | CSC[C-](C)C=O | 353.8 |